Calculated conformers (isolated molecules, atoms numbered as in the SMILES, hydrogens last, from a machine-learned potential, ±0.4 kJ/mol)

O=C(/C=C/CO)C1CCC1

conformer: shape, ΔE (kJ/mol)
- 1: O1-C2-C3-C4 178°; C3-C4-C5-O6 -124°; C4-C5-O6-H15 61°; O1-C2-C7-C8 -102°, 0.0
- 2: O1-C2-C3-C4 180°; C3-C4-C5-O6 -3°; C4-C5-O6-H15 -63°; O1-C2-C7-C8 -104°, 0.1
- 3: O1-C2-C3-C4 2°; C3-C4-C5-O6 4°; C4-C5-O6-H15 66°; O1-C2-C7-C8 -4°, 0.1
- 4: O1-C2-C3-C4 -3°; C3-C4-C5-O6 -1°; C4-C5-O6-H15 180°; O1-C2-C7-C8 -4°, 0.4
- 5: O1-C2-C3-C4 -1°; C3-C4-C5-O6 -4°; C4-C5-O6-H15 -67°; O1-C2-C7-C8 1°, 1.0

CS/C=C/N(C)CS(C)(=O)=O

- 1: C1-S2-C3-C4 120°; C3-C4-N5-C6 2°; C4-N5-C7-S8 -86°; N5-C7-S8-C9 63°, 0.0
- 2: C1-S2-C3-C4 112°; C3-C4-N5-C6 -1°; C4-N5-C7-S8 86°; N5-C7-S8-C9 -63°, 0.2
- 3: C1-S2-C3-C4 -110°; C3-C4-N5-C6 -6°; C4-N5-C7-S8 79°; N5-C7-S8-C9 -180°, 9.1
- 4: C1-S2-C3-C4 111°; C3-C4-N5-C6 -6°; C4-N5-C7-S8 82°; N5-C7-S8-C9 -178°, 12.2